Proton affinities of FCC1CCO1 (calculated, gas phase, 298.15 K, ±0.4 kcal/mol)

| ion formed | atom | proton affinity (kcal/mol) |
| --- | --- | --- |
| FCC1CC[OH+]1 | O | 195.5 |